## Proton affinities (computed, isolated molecules, 298.15 K, from a machine-learned potential, ±0.02 eV)

### CN(C)CN(C)C(=O)CO

| ion formed | atom | proton affinity (eV) |
| --- | --- | --- |
| CN(C[NH+](C)C)C(=O)CO | N | 9.944 |

### CN(C)CN(C)C(=O)CS(C)(=O)=O

| ion formed | atom | proton affinity (eV) |
| --- | --- | --- |
| CN(C[NH+](C)C)C(=O)CS(C)(=O)=O | N | 10.058 |